**Deprotonation enthalpies (calculated, isolated molecules, 298.15 K, ±0.02 eV)**

C=C(C)CC(=O)CC(O)c1ccccc1

{"ion_formed": "C=C(C)[CH-]C(=O)CC(O)c1ccccc1", "atom": "C", "deprotonation_enthalpy_ev": 14.874}
{"ion_formed": "C=C(C)CC(=O)[CH-]C(O)c1ccccc1", "atom": "C", "deprotonation_enthalpy_ev": 15.220}
{"ion_formed": "C=C(C)CC(=O)CC([O-])c1ccccc1", "atom": "O", "deprotonation_enthalpy_ev": 15.471}

CS(=O)c1ccc(C(F)F)o1

{"ion_formed": "[CH2-]S(=O)c1ccc(C(F)F)o1", "atom": "C", "deprotonation_enthalpy_ev": 15.786}